Enthalpies of isomers (computed, gas phase, 298.15 K)

C7H15F3O2Si (±0.02 eV)

isomer: ΔH relative to the lowest isomer listed (eV)
C[Si](C)(C)C[C@H](O)[C@@H](O)C(F)(F)F: 0.000
C[Si](C)(C)COCOCC(F)(F)F: 0.905
C[Si](C)(C)[C@H](O)[C@H](O)CC(F)(F)F: 0.134

C11H14O (±0.01 eV)

OC/C=C/CCc1ccccc1: 0.018
OC/C=C\CCc1ccccc1: 0.000